Distorted molecules, calculated forces (kJ/mol/Å, ±0.9) and positions (Å). Atoms in the order of the SMILES, hydrogens last

NCCC(=O)O/N=C/B(O)O:

Energy above the relaxed shape: 1078.1 kJ/mol

Forces:
N1 -553.2 -709.9 499.2
C2 579.1 -713.5 292.4
C3 -417.0 583.8 -142.1
C4 631.2 243.4 -240.0
O5 -566.3 -388.8 258.1
O6 177.7 -127.0 -18.2
N7 700.0 8.4 132.0
C8 -1117.4 -583.2 515.1
B9 1193.1 658.7 -630.5
O10 -1029.7 -448.3 611.8
O11 -548.5 827.6 -411.9
H12 58.3 532.5 -190.4
H13 161.8 -73.8 -719.3
H14 -113.8 15.7 389.7
H15 -22.3 894.3 -389.6
H16 2.0 -162.4 -88.7
H17 -43.1 -79.6 256.9
H18 400.5 452.9 -495.9
H19 253.7 -226.2 40.7
H20 253.7 -705.1 330.8

Positions:
N1 -3.151 1.124 -1.488
C2 -2.665 2.103 -0.773
C3 -0.922 1.742 -0.668
C4 -0.914 0.552 0.096
O5 -1.529 -0.263 0.563
O6 0.480 0.399 0.155
N7 0.777 -0.895 0.433
C8 2.413 -1.002 0.465
B9 2.640 -2.417 1.120
O10 2.186 -3.237 1.840
O11 4.216 -2.682 1.058
H12 -3.233 -0.128 -0.962
H13 -2.969 1.049 -2.356
H14 -3.056 2.053 0.139
H15 -2.577 2.967 -1.049
H16 -0.513 2.636 -0.064
H17 -0.579 1.822 -1.797
H18 2.857 -0.526 -0.203
H19 1.188 -2.785 1.903
H20 4.531 -3.400 1.383

CC(=O)[C@H]1C=CCC[C@@H]1CCO:

Energy above the relaxed shape: 220.7 kJ/mol

Forces:
C1 -62.4 1.0 -94.9
C2 80.6 427.8 -295.1
O3 -87.9 -582.5 177.3
C4 352.7 -191.8 -99.3
C5 -352.1 417.7 392.1
C6 -199.0 8.8 32.7
C7 -356.9 -378.8 -623.0
C8 184.3 29.0 -58.1
C9 48.1 -77.1 -211.5
C10 -568.4 47.6 9.8
C11 141.2 16.3 194.5
O12 45.0 31.9 1.6
H13 -7.2 61.1 -9.5
H14 -12.7 -3.6 26.7
H15 12.2 18.5 66.0
H16 -29.8 -28.8 1.7
H17 185.5 -114.8 1.1
H18 64.5 -19.8 -85.6
H19 448.4 527.1 501.9
H20 -57.4 -148.0 112.5
H21 -60.8 -45.3 32.1
H22 -7.5 -10.1 33.5
H23 38.0 72.9 -33.8
H24 199.2 -108.8 86.8
H25 47.3 0.5 -14.7
H26 -149.7 111.4 -33.8
H27 157.1 -68.9 -147.9
H28 -52.4 6.6 36.6

Positions:
C1 -2.438 0.533 -1.685
C2 -1.615 -0.185 -0.668
O3 -1.813 -1.298 -0.463
C4 -0.464 0.592 -0.152
C5 -0.948 1.336 0.918
C6 -0.468 1.468 2.179
C7 0.754 0.815 2.687
C8 1.514 0.454 1.440
C9 0.720 -0.301 0.414
C10 1.776 -0.741 -0.796
C11 0.966 -1.618 -1.859
O12 0.474 -2.859 -1.396
H13 -2.682 1.524 -1.357
H14 -3.347 -0.020 -1.900
H15 -1.917 0.568 -2.662
H16 -0.055 1.258 -0.937
H17 -1.956 1.931 0.781
H18 -1.122 1.976 2.932
H19 1.238 1.401 3.215
H20 0.546 -0.062 3.204
H21 1.963 1.368 0.965
H22 2.407 -0.145 1.640
H23 0.273 -1.230 0.857
H24 2.483 -1.355 -0.380
H25 2.104 0.185 -1.246
H26 0.248 -1.081 -2.396
H27 1.651 -1.856 -2.594
H28 -0.326 -2.679 -0.915